Bond lengths and angles (computed, gas phase, atoms numbered as in the SMILES, hydrogens last)

Cc1nnn(/C=C\c2ccon2)c1N(C)C

{"bond": "C1-C2", "length_angstrom": 1.491}
{"bond": "C2:N3", "length_angstrom": 1.365}
{"bond": "N3:N4", "length_angstrom": 1.298}
{"bond": "N4:N5", "length_angstrom": 1.350}
{"bond": "N5-C6", "length_angstrom": 1.401}
{"bond": "C6=C7", "length_angstrom": 1.338}
{"bond": "C7-C8", "length_angstrom": 1.456}
{"bond": "C8:C9", "length_angstrom": 1.427}
{"bond": "C9:C10", "length_angstrom": 1.350}
{"bond": "C10:O11", "length_angstrom": 1.344}
{"bond": "O11:N12", "length_angstrom": 1.380}
{"bond": "N5:C13", "length_angstrom": 1.368}
{"bond": "C13-N14", "length_angstrom": 1.395}
{"bond": "N14-C15", "length_angstrom": 1.454}
{"bond": "N14-C16", "length_angstrom": 1.461}
{"bond": "C13:C2", "length_angstrom": 1.377}
{"bond": "N12:C8", "length_angstrom": 1.321}

{"angle": "C1-C2-N3", "value_degrees": 120.6}
{"angle": "C1-C2-C13", "value_degrees": 131.8}
{"angle": "N3-C2-C13", "value_degrees": 107.6}
{"angle": "C2-N3-N4", "value_degrees": 110.2}
{"angle": "N3-N4-N5", "value_degrees": 107.3}
{"angle": "N4-N5-C6", "value_degrees": 124.5}
{"angle": "N4-N5-C13", "value_degrees": 110.4}
{"angle": "C6-N5-C13", "value_degrees": 124.8}
{"angle": "N5-C6-C7", "value_degrees": 129.6}
{"angle": "C6-C7-C8", "value_degrees": 133.2}
{"angle": "C7-C8-C9", "value_degrees": 134.5}
{"angle": "C7-C8-N12", "value_degrees": 114.6}
{"angle": "C9-C8-N12", "value_degrees": 110.9}
{"angle": "C8-C9-C10", "value_degrees": 103.3}

Clc1ccc(N2CCCO2)cc1

{"bond": "Cl1-C2", "length_angstrom": 1.732}
{"bond": "C2:C3", "length_angstrom": 1.388}
{"bond": "C3:C4", "length_angstrom": 1.388}
{"bond": "C4:C5", "length_angstrom": 1.398}
{"bond": "C5-N6", "length_angstrom": 1.421}
{"bond": "N6-C7", "length_angstrom": 1.462}
{"bond": "C7-C8", "length_angstrom": 1.534}
{"bond": "C8-C9", "length_angstrom": 1.531}
{"bond": "C9-O10", "length_angstrom": 1.445}
{"bond": "C5:C11", "length_angstrom": 1.395}
{"bond": "C11:C12", "length_angstrom": 1.389}
{"bond": "C12:C2", "length_angstrom": 1.386}
{"bond": "O10-N6", "length_angstrom": 1.420}

{"angle": "Cl1-C2-C3", "value_degrees": 119.7}
{"angle": "Cl1-C2-C12", "value_degrees": 119.8}
{"angle": "C3-C2-C12", "value_degrees": 120.4}
{"angle": "C2-C3-C4", "value_degrees": 119.7}
{"angle": "C3-C4-C5", "value_degrees": 120.6}
{"angle": "C4-C5-N6", "value_degrees": 119.8}
{"angle": "C4-C5-C11", "value_degrees": 119.0}
{"angle": "N6-C5-C11", "value_degrees": 121.0}
{"angle": "C5-N6-C7", "value_degrees": 116.2}
{"angle": "C5-N6-O10", "value_degrees": 111.4}
{"angle": "C7-N6-O10", "value_degrees": 102.3}
{"angle": "N6-C7-C8", "value_degrees": 104.5}
{"angle": "C7-C8-C9", "value_degrees": 102.0}
{"angle": "C8-C9-O10", "value_degrees": 105.7}